# Tautomers (computed, isolated molecules, 298.15 K, ±1.5 kJ/mol)

tautomer A: tautomer B, ΔH (A to B) (kJ/mol), ΔG (A to B) (kJ/mol)
CCC1CC(=N)C(O)O1: CCC1CC(N)C(=O)O1, -87, -87
CCC1C=C(N)C(O)O1: CCC1CC(N)C(=O)O1, -83, -83
CCC1CC(N)=C(O)O1: CCC1CC(N)C(=O)O1, -105, -102
Cc1csc(=S)[nH]1: Cc1csc(S)n1, 12, 10
CCC1=NC(=S)CS1: CCc1nc(S)cs1, -33, -35
CC=C1NC(=S)CS1: CCc1nc(S)cs1, -30, -31
CC=C1NC(S)=CS1: CCc1nc(S)cs1, -88, -87
CC=C1N=C(S)CS1: CCc1nc(S)cs1, -50, -50
C=CC(N)N=CC: C=CNC(N)C=C, 20, 24